Conformers of CC(=O)OC#CCc1ccc(C(F)(F)F)cc1 (computed, gas phase, atoms numbered as in the SMILES, hydrogens last, ±0.4 kJ/mol):

conformer,shape,energy above the lowest (kJ/mol)
1,C1-C2-O4-C5 -180°; C6-C7-C8-C9 -4°; C10-C11-C12-F13 84°,0.00
2,C1-C2-O4-C5 179°; C6-C7-C8-C9 -173°; C10-C11-C12-F13 174°,0.08
3,C1-C2-O4-C5 -180°; C6-C7-C8-C9 82°; C10-C11-C12-F13 -150°,6.56
4,C1-C2-O4-C5 179°; C6-C7-C8-C9 -94°; C10-C11-C12-F13 -147°,7.03
5,C1-C2-O4-C5 -180°; C6-C7-C8-C9 88°; C10-C11-C12-F13 150°,7.50